**Reaction energies (calculated, gas phase, 298.15 K, ±0.03 eV)**

reaction	reaction enthalpy (eV)
CC(=O)c1nc(S)cs1 + chlorine, ClCl = O=C(CCl)c1nc(S)cs1 + hydrogen chloride, Cl	-1.017
CC(=O)c1nc(S)cs1 + chlorine, ClCl = CC(=O)c1nc(S)c(Cl)s1 + hydrogen chloride, Cl	-1.087
CC(=O)c1nc(S)cs1 + methylamine, CN = CN=C(C)c1nc(S)cs1 + water, O	-0.114
CC(=O)c1nc(S)cs1 + methanol, CO = COC(C)(O)c1nc(S)cs1	-0.337
CC(=O)c1nc([N+](=O)[O-])cs1 + methanol, CO = COC(C)(O)c1nc([N+](=O)[O-])cs1	-0.348
CC(=O)c1nc([N+](=O)[O-])cs1 + hydrogen cyanide, C#N = CC(O)(C#N)c1nc([N+](=O)[O-])cs1	-0.261
CC(=O)c1nc([N+](=O)[O-])cs1 + hydroxylamine, NO = CC(=NO)c1nc([N+](=O)[O-])cs1 + water, O	-0.542
CC(=O)c1nc([N+](=O)[O-])cs1 + nitric acid, O[N+](=O)[O-] = CC(=O)c1nc([N+](=O)[O-])c([N+](=O)[O-])s1 + water, O	-0.592
CC(=O)c1nccs1 + chlorine, ClCl = O=C(CCl)c1nccs1 + hydrogen chloride, Cl	-1.025
CC(=O)c1nccs1 + hydrogen, [H][H] = CC(O)c1nccs1	-0.575
CC(=O)c1nccs1 + chlorine, ClCl = CC(=O)c1nc(Cl)cs1 + hydrogen chloride, Cl	-1.187
CC(=O)c1nccs1 + water, O = CC(O)(O)c1nccs1	-0.136
CC(C)(C)c1csc(Br)n1 + methane, C = isobutane, CC(C)C + Cc1csc(Br)n1	0.225
CC(C)(C)c1csc(Br)n1 + chlorine, ClCl = CC(C)(CCl)c1csc(Br)n1 + hydrogen chloride, Cl	-1.250
CC(C)(C)c1csc(Br)n1 + nitric acid, O[N+](=O)[O-] = CC(C)(C)c1nc(Br)sc1[N+](=O)[O-] + water, O	-0.832
CC(C)(C)c1csc(Br)n1 + chlorine, ClCl = CC(C)(C)c1nc(Br)sc1Cl + hydrogen chloride, Cl	-0.946
CC(C)(C)c1csc(C#N)n1 + chlorine, ClCl = CC(C)(CCl)c1csc(C#N)n1 + hydrogen chloride, Cl	-1.243
CC(C)(C)c1csc(C#N)n1 + nitric acid, O[N+](=O)[O-] = CC(C)(C)c1nc(C#N)sc1[N+](=O)[O-] + water, O	-0.742
CC(C)(C)c1csc(C#N)n1 + water, O = CC(C)(C)c1csc(C(N)=O)n1	-1.092
CC(C)(C)c1csc(C#N)n1 + chlorine, ClCl = CC(C)(C)c1nc(C#N)sc1Cl + hydrogen chloride, Cl	-0.929
CC(C)(C)c1csc(C(=O)O)n1 + chlorine, ClCl = CC(C)(CCl)c1csc(C(=O)O)n1 + hydrogen chloride, Cl	-1.233
CC(C)(C)c1csc(C(=O)O)n1 + methanol, CO = COC(=O)c1nc(C(C)(C)C)cs1 + water, O	-0.149
CC(C)(C)c1csc(C(=O)O)n1 = CC(C)(C)c1cscn1 + carbon dioxide, O=C=O	-0.221
CC(C)(C)c1csc(C(=O)O)n1 + chlorine, ClCl = CC(C)(C)c1nc(C(=O)O)sc1Cl + hydrogen chloride, Cl	-0.956
CC(C)(C)c1csc(C(C)(C)C)n1 + chlorine, ClCl = CC(C)(C)c1nc(C(C)(C)C)c(Cl)s1 + hydrogen chloride, Cl	-0.976
CC(C)(C)c1csc(C(C)(C)C)n1 + methane, C = isobutane, CC(C)C + Cc1csc(C(C)(C)C)n1	0.204
CC(C)(C)c1csc(C(C)(C)C)n1 + chlorine, ClCl = CC(C)(C)c1nc(C(C)(C)CCl)cs1 + hydrogen chloride, Cl	-1.283
CC(C)(C)c1csc(C(C)(C)C)n1 + nitric acid, O[N+](=O)[O-] = CC(C)(C)c1nc(C(C)(C)C)c([N+](=O)[O-])s1 + water, O	-0.924
CC(C)(C)c1csc(C2CC2)n1 + chlorine, ClCl = CC(C)(C)c1csc(C2CC2Cl)n1 + hydrogen chloride, Cl	-1.215
CC(C)(C)c1csc(C2CC2)n1 + hydrogen, [H][H] = CC(C)c1nc(C(C)(C)C)cs1	-1.575
CC(C)(C)c1csc(C2CC2)n1 + methane, C = ethane, CC + CC(C)c1csc(C2CC2)n1	0.227
CC(C)(C)c1csc(C2CC2)n1 + hydrogen, [H][H] = CCCc1nc(C(C)(C)C)cs1	-1.519
CC(C)(C)c1csc(C=O)n1 + chlorine, ClCl = CC(C)(CCl)c1csc(C=O)n1 + hydrogen chloride, Cl	-1.247
CC(C)(C)c1csc(C=O)n1 + nitric acid, O[N+](=O)[O-] = CC(C)(C)c1nc(C=O)sc1[N+](=O)[O-] + water, O	-0.783
CC(C)(C)c1csc(C=O)n1 + hydrogen peroxide, OO = CC(C)(C)c1csc(C(=O)O)n1 + water, O	-3.740
CC(C)(C)c1csc(C=O)n1 + chlorine, ClCl = CC(C)(C)c1nc(C=O)sc1Cl + hydrogen chloride, Cl	-0.967
CC(C)(C)c1csc(CN)n1 + methane, C = methylamine, CN + Cc1nc(C(C)(C)C)cs1	0.275
CC(C)(C)c1csc(CN)n1 + nitric acid, O[N+](=O)[O-] = CC(C)(C)c1nc(CN)sc1[N+](=O)[O-] + water, O	-0.876
CC(C)(C)c1csc(CN)n1 + chlorine, ClCl = CC(C)(C)c1nc(CN)sc1Cl + hydrogen chloride, Cl	-0.959
CC(C)(C)c1csc(CN)n1 + methane, C = isobutane, CC(C)C + Cc1csc(CN)n1	0.221
CC(C)(C)c1csc(N)n1 + chlorine, ClCl = CC(C)(CCl)c1csc(N)n1 + hydrogen chloride, Cl	-1.265
CC(C)(C)c1csc(N)n1 + methane, C = isobutane, CC(C)C + Cc1csc(N)n1	0.214
CC(C)(C)c1csc(N)n1 + methane, C = ethane, CC + CC(C)c1csc(N)n1	0.225
CC(C)(C)c1csc(N)n1 + nitric acid, O[N+](=O)[O-] = CC(C)(C)c1nc(N)sc1[N+](=O)[O-] + water, O	-0.971
CC(C)(C)c1csc(O)n1 + methane, C = isobutane, CC(C)C + Cc1csc(O)n1	0.213
CC(C)(C)c1csc(O)n1 + chlorine, ClCl = CC(C)(CCl)c1csc(O)n1 + hydrogen chloride, Cl	-1.252
CC(C)(C)c1csc(O)n1 + nitric acid, O[N+](=O)[O-] = CC(C)(C)c1nc(O)sc1[N+](=O)[O-] + water, O	-0.917
CC(C)(C)c1csc(O)n1 + chlorine, ClCl = CC(C)(C)c1nc(O)sc1Cl + hydrogen chloride, Cl	-0.951